# Vibrations (calculated, gas phase, harmonic)

## C[C@]1(C(F)(F)F)CCS[C@@](C(N)=O)(S(=O)(=O)C2NCCCN2)C1, C12H20F3N3O3S2

Frequencies (harmonic, cm-1): 37, 44, 50, 58, 82, 107, 109, 112, 143, 173, 174, 192, 223, 230, 249, 257, 263, 276, 283, 292, 306, 318, 346, 348, 366, 387, 422, 424, 443, 464, 475, 476, 498, 537, 553, 576, 584, 589, 601, 620, 670, 680, 706, 716, 764, 791, 822, 830, 848, 853, 870, 882, 899, 913, 956, 981, 985, 988, 1010, 1034, 1055, 1084, 1095, 1122, 1125, 1139, 1146, 1152, 1170, 1174, 1182, 1204, 1215, 1218, 1244, 1270, 1274, 1286, 1322, 1326, 1338, 1345, 1350, 1350, 1362, 1376, 1387, 1388, 1402, 1409, 1426, 1474, 1478, 1482, 1491, 1495, 1501, 1506, 1512, 1514, 1522, 1644, 1773, 2954, 2984, 3041, 3044, 3051, 3054, 3068, 3074, 3095, 3100, 3102, 3108, 3129, 3132, 3132, 3145, 3484, 3522, 3544, 3671
Zero-point energy: 215.4 kcal/mol
Entropy at 298.15 K (vibrations below 60 cm^-1 counted as 60): 644.5 J/(mol K)
Rotational constants (GHz): 0.512, 0.139, 0.135

## C[C@]1(C(F)(F)F)N[C@H](/C=N\O)C[C@H]1Oc1cccnc1/C=N/O, C13H15F3N4O3

Frequencies (harmonic, cm-1): 24, 32, 41, 58, 66, 72, 86, 108, 132, 145, 165, 184, 217, 225, 237, 239, 273, 287, 320, 324, 341, 346, 365, 410, 412, 421, 441, 496, 500, 514, 533, 557, 564, 586, 607, 623, 638, 657, 667, 703, 760, 778, 804, 831, 833, 872, 893, 912, 924, 945, 960, 970, 976, 988, 1000, 1017, 1074, 1084, 1090, 1109, 1130, 1131, 1141, 1177, 1185, 1209, 1219, 1238, 1246, 1250, 1281, 1283, 1294, 1298, 1302, 1310, 1330, 1348, 1366, 1399, 1408, 1422, 1432, 1452, 1483, 1486, 1501, 1506, 1512, 1608, 1629, 1677, 1708, 3043, 3051, 3089, 3110, 3132, 3144, 3146, 3165, 3182, 3186, 3208, 3232, 3559, 3830, 3843
Zero-point energy: 180.6 kcal/mol
Entropy at 298.15 K (vibrations below 60 cm^-1 counted as 60): 634.3 J/(mol K)
Rotational constants (GHz): 0.341, 0.217, 0.149

## C[C@]1(C(F)(F)F)N[C@@H](/C=N\O)C[C@H]1Oc1cccnc1/C=N/O, C13H15F3N4O3

Frequencies (harmonic, cm-1): 21, 31, 38, 45, 53, 73, 91, 108, 131, 144, 161, 172, 200, 209, 232, 257, 265, 291, 320, 329, 347, 354, 391, 400, 412, 425, 452, 484, 486, 504, 526, 538, 573, 587, 595, 600, 634, 653, 665, 697, 762, 781, 800, 813, 838, 889, 907, 912, 924, 935, 960, 974, 976, 985, 998, 1035, 1062, 1079, 1110, 1118, 1130, 1142, 1147, 1177, 1195, 1208, 1211, 1234, 1242, 1257, 1272, 1286, 1293, 1299, 1308, 1335, 1344, 1358, 1372, 1399, 1405, 1415, 1430, 1470, 1484, 1487, 1501, 1503, 1507, 1611, 1629, 1676, 1709, 3022, 3044, 3046, 3080, 3124, 3144, 3145, 3148, 3182, 3188, 3200, 3215, 3575, 3832, 3846
Zero-point energy: 180.4 kcal/mol
Entropy at 298.15 K (vibrations below 60 cm^-1 counted as 60): 636.8 J/(mol K)
Rotational constants (GHz): 0.295, 0.203, 0.165